Computed vibrations (isolated molecules, harmonic)

**C/C(O)=C/C1CC1, C6H10O**

Frequencies (harmonic, cm-1): 88, 137, 170, 194, 347, 357, 428, 509, 580, 615, 775, 794, 827, 843, 897, 950, 1004, 1042, 1054, 1069, 1087, 1139, 1151, 1185, 1210, 1230, 1331, 1374, 1406, 1432, 1472, 1482, 1499, 1512, 1737, 3047, 3112, 3131, 3140, 3150, 3150, 3186, 3229, 3245, 3781
Zero-point energy: 389.4 kJ/mol
Entropy at 298.15 K (vibrations below 60 cm^-1 counted as 60): 355.3 J/(mol K)
Rotational constants (GHz): 6.157, 1.603, 1.382

**C/C(O)=C\C1CC1, C6H10O**

Frequencies (harmonic, cm-1): 69, 132, 169, 186, 337, 386, 428, 463, 489, 571, 783, 802, 823, 848, 880, 935, 1022, 1035, 1055, 1068, 1080, 1136, 1156, 1206, 1220, 1239, 1259, 1380, 1407, 1460, 1472, 1490, 1492, 1513, 1734, 3049, 3110, 3117, 3134, 3143, 3149, 3170, 3230, 3243, 3823
Zero-point energy: 388.1 kJ/mol
Entropy at 298.15 K (vibrations below 60 cm^-1 counted as 60): 359.9 J/(mol K)
Rotational constants (GHz): 5.771, 1.585, 1.345

**C/C(O)=C/CCO, C5H10O2**

Frequencies (harmonic, cm-1): 88, 146, 153, 197, 244, 320, 337, 397, 494, 572, 600, 667, 776, 819, 903, 922, 1012, 1059, 1063, 1071, 1111, 1183, 1212, 1273, 1352, 1378, 1393, 1394, 1411, 1436, 1482, 1488, 1500, 1513, 1728, 3023, 3041, 3046, 3084, 3108, 3110, 3149, 3193, 3698, 3830
Zero-point energy: 388.6 kJ/mol
Entropy at 298.15 K (vibrations below 60 cm^-1 counted as 60): 365.4 J/(mol K)
Rotational constants (GHz): 4.745, 1.700, 1.436

**C/C(O)=C\CCO, C5H10O2**

Frequencies (harmonic, cm-1): 55, 101, 133, 180, 281, 347, 400, 430, 434, 492, 503, 539, 799, 834, 888, 924, 1010, 1045, 1068, 1092, 1132, 1201, 1223, 1233, 1290, 1354, 1380, 1403, 1429, 1461, 1482, 1486, 1502, 1520, 1737, 3004, 3043, 3052, 3099, 3108, 3115, 3122, 3171, 3796, 3822
Zero-point energy: 387.1 kJ/mol
Entropy at 298.15 K (vibrations below 60 cm^-1 counted as 60): 374.3 J/(mol K)
Rotational constants (GHz): 4.519, 1.487, 1.380

**C/C(O)=C\CN, C4H9NO**

Frequencies (harmonic, cm-1): 62, 128, 171, 260, 314, 402, 427, 487, 496, 527, 803, 841, 855, 966, 1026, 1042, 1068, 1152, 1177, 1224, 1253, 1317, 1388, 1427, 1463, 1485, 1494, 1524, 1652, 1747, 3020, 3053, 3059, 3115, 3137, 3168, 3496, 3587, 3826
Zero-point energy: 344.8 kJ/mol
Entropy at 298.15 K (vibrations below 60 cm^-1 counted as 60): 352.1 J/(mol K)
Rotational constants (GHz): 7.149, 1.919, 1.659

**C/C(O)=C/S, C3H6OS**

Frequencies (harmonic, cm-1): 163, 214, 228, 250, 371, 536, 553, 650, 751, 833, 918, 943, 1035, 1068, 1180, 1314, 1388, 1435, 1482, 1492, 1692, 2666, 3051, 3121, 3154, 3220, 3664
Zero-point energy: 223.5 kJ/mol
Entropy at 298.15 K (vibrations below 60 cm^-1 counted as 60): 324.3 J/(mol K)
Rotational constants (GHz): 9.821, 2.316, 1.920